Enthalpies of homolysis (calculated, isolated molecules, 298.15 K, some bonds left out, ±0.6 kcal/mol)

CC(C)CC(CCF)c1ccccc1

bond	radicals formed	enthalpy of homolysis (kcal/mol)
C-C	[CH3] (methyl radical) + C[CH]CC(CCF)c1ccccc1	88.0
C-C	C[CH]C (isopropyl radical) + [CH2]C(CCF)c1ccccc1	87.3
C-C	[CH2]C(C)C + FCC[CH]c1ccccc1	77.4
C-C	CC(C)C[CH]c1ccccc1 + [CH2]CF	77.6
C-C	[CH2]C(CC(C)C)c1ccccc1 + [CH2]F	92.1
C-C	CC(C)C[CH]CCF + [c]1ccccc1 (phenyl radical)	101.7
C-H	[CH2]C(C)CC(CCF)c1ccccc1 + [H] (hydrogen atom)	101.6
C-H	C[C](C)CC(CCF)c1ccccc1 + [H] (hydrogen atom)	96.6
C-H	CC(C)[CH]C(CCF)c1ccccc1 + [H] (hydrogen atom)	99.4
C-H	CC(C)C[C](CCF)c1ccccc1 + [H] (hydrogen atom)	87.2
C-H	CC(C)CC([CH]CF)c1ccccc1 + [H] (hydrogen atom)	99.7
C-H	CC(C)CC(C[CH]F)c1ccccc1 + [H] (hydrogen atom)	99.4
C-H	CC(C)CC(CCF)c1[c]cccc1 + [H] (hydrogen atom)	112.1
C-H	CC(C)CC(CCF)c1c[c]ccc1 + [H] (hydrogen atom)	112.5
C-H	CC(C)CC(CCF)c1cc[c]cc1 + [H] (hydrogen atom)	113.0

CC(C)CC(CCN(C)C)[N+](=O)[O-]

bond	radicals formed	enthalpy of homolysis (kcal/mol)
C-C	[CH3] (methyl radical) + C[CH]CC(CCN(C)C)[N+](=O)[O-]	88.7
C-C	C[CH]C (isopropyl radical) + [CH2]C(CCN(C)C)[N+](=O)[O-]	89.4
C-C	[CH2]C(C)C + CN(C)CC[CH][N+](=O)[O-]	88.1
C-C	CC(C)C[CH][N+](=O)[O-] + [CH2]CN(C)C	88.0
C-C	[CH2]C(CC(C)C)[N+](=O)[O-] + [CH2]N(C)C	83.1
C-N	[CH2]CC(CC(C)C)[N+](=O)[O-] + C[N]C	80.0
C-N	C[N]CCC(CC(C)C)[N+](=O)[O-] + [CH3] (methyl radical)	78.4
C-H	[CH2]C(C)CC(CCN(C)C)[N+](=O)[O-] + [H] (hydrogen atom)	102.0
C-H	C[C](C)CC(CCN(C)C)[N+](=O)[O-] + [H] (hydrogen atom)	97.4
C-H	CC(C)[CH]C(CCN(C)C)[N+](=O)[O-] + [H] (hydrogen atom)	99.7
C-H	CC(C)C[C](CCN(C)C)[N+](=O)[O-] + [H] (hydrogen atom)	93.7
C-H	CC(C)CC([CH]CN(C)C)[N+](=O)[O-] + [H] (hydrogen atom)	99.8
C-H	CC(C)CC(C[CH]N(C)C)[N+](=O)[O-] + [H] (hydrogen atom)	92.9
C-H	[CH2]N(C)CCC(CC(C)C)[N+](=O)[O-] + [H] (hydrogen atom)	93.7
C-N	CC(C)C[CH]CCN(C)C + O=[N+][O-]	64.6

CC(C)CC(Cl)CCC(C)(C)C

bond	radicals formed	enthalpy of homolysis (kcal/mol)
C-C	[CH3] (methyl radical) + C[CH]CC(Cl)CCC(C)(C)C	88.5
C-C	C[CH]C (isopropyl radical) + [CH2]C(Cl)CCC(C)(C)C	87.8
C-C	[CH2]C(C)C + CC(C)(C)CC[CH]Cl	88.5
C-Cl	CC(C)C[CH]CCC(C)(C)C + [Cl] (chlorine atom)	86.0
C-C	CC(C)C[CH]Cl + [CH2]CC(C)(C)C	87.4
C-C	[CH2]C(Cl)CC(C)C + [CH2]C(C)(C)C	89.1
C-C	[CH2]CC(Cl)CC(C)C + C[C](C)C (tert-butyl radical)	86.4
C-C	C[C](C)CCC(Cl)CC(C)C + [CH3] (methyl radical)	86.9
C-H	[CH2]C(C)CC(Cl)CCC(C)(C)C + [H] (hydrogen atom)	101.7
C-H	C[C](C)CC(Cl)CCC(C)(C)C + [H] (hydrogen atom)	96.8
C-H	CC(C)[CH]C(Cl)CCC(C)(C)C + [H] (hydrogen atom)	98.3
C-H	CC(C)C[C](Cl)CCC(C)(C)C + [H] (hydrogen atom)	95.9
C-H	CC(C)CC(Cl)[CH]CC(C)(C)C + [H] (hydrogen atom)	98.3
C-H	CC(C)CC(Cl)C[CH]C(C)(C)C + [H] (hydrogen atom)	99.4
C-H	[CH2]C(C)(C)CCC(Cl)CC(C)C + [H] (hydrogen atom)	102.7

CC(C)CCC(CC(F)(F)F)N(C)C

bond	radicals formed	enthalpy of homolysis (kcal/mol)
C-C	[CH3] (methyl radical) + C[CH]CCC(CC(F)(F)F)N(C)C	88.2
C-C	C[CH]C (isopropyl radical) + [CH2]CC(CC(F)(F)F)N(C)C	87.5
C-C	[CH2]C(C)C + [CH2]C(CC(F)(F)F)N(C)C	89.3
C-C	[CH2]CC(C)C + CN(C)[CH]CC(F)(F)F	79.4
C-C	CC(C)CC[CH]N(C)C + [CH2]C(F)(F)F	83.3
C-C	[CH2]C(CCC(C)C)N(C)C + F[C](F)F	100.9
C-F	CC(C)CCC(C[C](F)F)N(C)C + [F] (fluorine atom)	127.9
C-N	CC(C)CC[CH]CC(F)(F)F + C[N]C	77.0
C-N	C[N]C(CCC(C)C)CC(F)(F)F + [CH3] (methyl radical)	77.8
C-H	[CH2]C(C)CCC(CC(F)(F)F)N(C)C + [H] (hydrogen atom)	101.8
C-H	C[C](C)CCC(CC(F)(F)F)N(C)C + [H] (hydrogen atom)	96.6
C-H	CC(C)[CH]CC(CC(F)(F)F)N(C)C + [H] (hydrogen atom)	99.6
C-H	CC(C)C[CH]C(CC(F)(F)F)N(C)C + [H] (hydrogen atom)	98.0
C-H	CC(C)CC[C](CC(F)(F)F)N(C)C + [H] (hydrogen atom)	91.6
C-H	CC(C)CCC([CH]C(F)(F)F)N(C)C + [H] (hydrogen atom)	101.0
C-H	[CH2]N(C)C(CCC(C)C)CC(F)(F)F + [H] (hydrogen atom)	91.3